Bond dissociation enthalpies (computed, gas phase, 298.15 K, ±0.02 eV)

C=Cc1coc(CN)n1:

| bond | radicals formed | bond dissociation enthalpy (eV) |
| --- | --- | --- |
| C-C | [CH]=C + NCc1n[c]co1 | 5.395 |
| C-C | C=Cc1co[c]n1 + [CH2]N | 4.558 |
| C-N | [CH2]c1nc(C=C)co1 + [NH2] | 3.195 |
| C-H | [CH]=Cc1coc(CN)n1 + [H] | 4.893 |
| C-H | C=[C]c1coc(CN)n1 + [H] | 4.780 |
| C-H | C=Cc1[c]oc(CN)n1 + [H] | 5.244 |
| C-H | C=Cc1coc([CH]N)n1 + [H] | 3.478 |
| N-H | C=Cc1coc(C[NH])n1 + [H] | 4.378 |

C=Cc1coc(N)n1:

| bond | radicals formed | bond dissociation enthalpy (eV) |
| --- | --- | --- |
| C-C | [CH]=C + Nc1n[c]co1 | 5.402 |
| C-N | C=Cc1co[c]n1 + [NH2] | 5.002 |
| C-H | [CH]=Cc1coc(N)n1 + [H] | 4.890 |
| C-H | C=[C]c1coc(N)n1 + [H] | 4.621 |
| C-H | C=Cc1[c]oc(N)n1 + [H] | 5.280 |
| N-H | C=Cc1coc([NH])n1 + [H] | 3.851 |

C=Cc1coc(O)n1:

| bond | radicals formed | bond dissociation enthalpy (eV) |
| --- | --- | --- |
| C-C | [CH]=C + Oc1n[c]co1 | 5.419 |
| C-O | C=Cc1co[c]n1 + [OH] | 5.287 |
| C-H | [CH]=Cc1coc(O)n1 + [H] | 4.894 |
| C-H | C=[C]c1coc(O)n1 + [H] | 4.789 |
| C-H | C=Cc1[c]oc(O)n1 + [H] | 5.293 |
| O-H | C=Cc1coc([O])n1 + [H] | 3.363 |

C=Cc1cocn1:

| bond | radicals formed | bond dissociation enthalpy (eV) |
| --- | --- | --- |
| C-C | [CH]=C + [c]1cocn1 | 5.392 |
| C-H | [CH]=Cc1cocn1 + [H] | 4.893 |
| C-H | C=[C]c1cocn1 + [H] | 4.658 |
| C-H | C=Cc1[c]ocn1 + [H] | 5.265 |
| C-H | C=Cc1co[c]n1 + [H] | 5.149 |

C=Cc1nc(CC)co1:

| bond | radicals formed | bond dissociation enthalpy (eV) |
| --- | --- | --- |
| C-C | [CH]=C + CCc1co[c]n1 | 5.425 |
| C-C | C=Cc1n[c]co1 + [CH2]C | 4.794 |
| C-C | [CH2]c1coc(C=C)n1 + [CH3] | 3.423 |
| C-H | [CH]=Cc1nc(CC)co1 + [H] | 4.894 |
| C-H | C=[C]c1nc(CC)co1 + [H] | 4.673 |
| C-H | C=Cc1nc([CH]C)co1 + [H] | 3.833 |
| C-H | [CH2]Cc1coc(C=C)n1 + [H] | 4.427 |
| C-H | C=Cc1nc(CC)[c]o1 + [H] | 5.253 |

C=Cc1nc(CN)co1:

| bond | radicals formed | bond dissociation enthalpy (eV) |
| --- | --- | --- |
| C-C | [CH]=C + NCc1co[c]n1 | 5.431 |
| C-C | C=Cc1n[c]co1 + [CH2]N | 4.497 |
| C-N | [CH2]c1coc(C=C)n1 + [NH2] | 3.241 |
| C-H | [CH]=Cc1nc(CN)co1 + [H] | 4.896 |
| C-H | C=[C]c1nc(CN)co1 + [H] | 4.680 |
| C-H | C=Cc1nc([CH]N)co1 + [H] | 3.529 |
| N-H | C=Cc1nc(C[NH])co1 + [H] | 4.367 |
| C-H | C=Cc1nc(CN)[c]o1 + [H] | 5.257 |

C=Cc1nc(Cl)co1:

| bond | radicals formed | bond dissociation enthalpy (eV) |
| --- | --- | --- |
| C-C | [CH]=C + Clc1co[c]n1 | 5.479 |
| C-Cl | C=Cc1n[c]co1 + [Cl] | 4.346 |
| C-H | [CH]=Cc1nc(Cl)co1 + [H] | 4.894 |
| C-H | C=[C]c1nc(Cl)co1 + [H] | 4.667 |
| C-H | C=Cc1nc(Cl)[c]o1 + [H] | 5.331 |

C=Cc1nc(F)co1:

| bond | radicals formed | bond dissociation enthalpy (eV) |
| --- | --- | --- |
| C-C | [CH]=C + Fc1co[c]n1 | 5.485 |
| C-F | C=Cc1n[c]co1 + [F] | 5.611 |
| C-H | [CH]=Cc1nc(F)co1 + [H] | 4.895 |
| C-H | C=[C]c1nc(F)co1 + [H] | 4.642 |
| C-H | C=Cc1nc(F)[c]o1 + [H] | 5.352 |